Bond dissociation enthalpy by substituent (computed, gas phase, 298.15 K, ±0.5 kcal/mol):

substituent  molecule                                        product                                      bond dissociation enthalpy (kcal/mol)
methoxy      COc1ccc(C(=O)N=[N+]=[N-])cc1                    COc1[c]cc(C(=O)N=[N+]=[N-])cc1 + [H]         112.9
phenyl       [N-]=[N+]=NC(=O)c1ccc(-c2ccccc2)cc1             [N-]=[N+]=NC(=O)c1c[c]c(-c2ccccc2)cc1 + [H]  112.9
methyl       Cc1ccc(C(=O)N=[N+]=[N-])cc1                     Cc1[c]cc(C(=O)N=[N+]=[N-])cc1 + [H]          113.0
H            azidocarbonylbenzene, [N-]=[N+]=NC(=O)c1ccccc1  [N-]=[N+]=NC(=O)c1c[c]ccc1 + [H]             113.1
mercapto     [N-]=[N+]=NC(=O)c1ccc(S)cc1                     [N-]=[N+]=NC(=O)c1c[c]c(S)cc1 + [H]          113.8
carboxy      [N-]=[N+]=NC(=O)c1ccc(C(=O)O)cc1                [N-]=[N+]=NC(=O)c1c[c]c(C(=O)O)cc1 + [H]     114.3
bromo        [N-]=[N+]=NC(=O)c1ccc(Br)cc1                    [N-]=[N+]=NC(=O)c1c[c]c(Br)cc1 + [H]         114.5
acetoxy      CC(=O)Oc1ccc(C(=O)N=[N+]=[N-])cc1               CC(=O)Oc1[c]cc(C(=O)N=[N+]=[N-])cc1 + [H]    115.1

substituent      molecule                product                           bond dissociation enthalpy (kcal/mol)
vinyl            C=CCNC(=O)OCS           [CH2]C=C + [NH]C(=O)OCS           82.1
ethynyl          C#CCNC(=O)OCS           C#C[CH2] + [NH]C(=O)OCS           83.1
phenyl           O=C(NCc1ccccc1)OCS      [NH]C(=O)OCS + [CH2]c1ccccc1      84.7
methylthio       CSCNC(=O)OCS            [CH2]SC + [NH]C(=O)OCS            90.6
mercapto         O=C(NCS)OCS             [NH]C(=O)OCS + [CH2]S             91.4
dimethylamino    CN(C)CNC(=O)OCS         [CH2]N(C)C + [NH]C(=O)OCS         91.9
methoxycarbonyl  COC(=O)CNC(=O)OCS       [CH2]C(=O)OC + [NH]C(=O)OCS       93.0
acetamido        CC(=O)NCNC(=O)OCS       [CH2]NC(C)=O + [NH]C(=O)OCS       94.7
methyl           CCNC(=O)OCS             [CH2]C + [NH]C(=O)OCS             97.0
bromo            O=C(NCBr)OCS            [NH]C(=O)OCS + [CH2]Br            97.1
ethyl            CCCNC(=O)OCS            [CH2]CC + [NH]C(=O)OCS            97.5
methoxy          COCNC(=O)OCS            [CH2]OC + [NH]C(=O)OCS            97.7
trifluoromethyl  O=C(NCC(F)(F)F)OCS      [NH]C(=O)OCS + [CH2]C(F)(F)F      97.9
nitro            O=C(NC[N+](=O)[O-])OCS  [NH]C(=O)OCS + [CH2][N+](=O)[O-]  97.9
isopropyl        CC(C)CNC(=O)OCS         [CH2]C(C)C + [NH]C(=O)OCS         98.2
hydroxymethyl    O=C(NCCO)OCS            [NH]C(=O)OCS + [CH2]CO            98.6
tert-butyl       CC(C)(C)CNC(=O)OCS      [CH2]C(C)(C)C + [NH]C(=O)OCS      98.8
aminomethyl      NCCNC(=O)OCS            [CH2]CN + [NH]C(=O)OCS            99.2
benzyl           O=C(NCCc1ccccc1)OCS     [NH]C(=O)OCS + [CH2]Cc1ccccc1     99.5
fluoro           O=C(NCF)OCS             [NH]C(=O)OCS + [CH2]F             102.6

substituent        molecule                   product                            bond dissociation enthalpy (kcal/mol)
hydroxymethyl      OCC1CCC=C1c1ccc(F)cc1      OCC1CC[C]=C1c1ccc(F)cc1 + [H]      112.8
hydroxy            OC1CCC=C1c1ccc(F)cc1       OC1CC[C]=C1c1ccc(F)cc1 + [H]       113.0
bromo              Fc1ccc(C2=CCCC2Br)cc1      Fc1ccc(C2=[C]CCC2Br)cc1 + [H]      113.2
carboxy            O=C(O)C1CCC=C1c1ccc(F)cc1  O=C(O)C1CC[C]=C1c1ccc(F)cc1 + [H]  113.3
H                  Fc1ccc(C2=CCCC2)cc1        Fc1ccc(C2=[C]CCC2)cc1 + [H]        113.4
dimethylphosphino  CP(C)C1CCC=C1c1ccc(F)cc1   CP(C)C1CC[C]=C1c1ccc(F)cc1 + [H]   113.7